## Torsional profiles, computed (gas phase, the rest relaxed at each angle, atoms numbered as in the SMILES, hydrogens last, from a machine-learned potential, ±0.1 kcal/mol)

### CC(=O)/C=C/[N+](=O)[O-]

C1-C2-C4-C5 angle (degrees)	torsional energy (kcal/mol)
0	0.1
30	0.9
60	2.7
90	3.9
120	2.4
150	0.6
180	0.0
210	0.6
240	2.4
270	3.9
300	2.7
330	0.9

### Fc1ccc([C@@H]2CO2)cc1

C4-C5-C6-C7 angle (degrees)	torsional energy (kcal/mol)
0	1.9
30	0.4
60	0.1
90	1.1
120	2.1
150	2.3
180	1.8
210	0.4
240	0.1
270	1.1
300	2.1
330	2.3

### N#Cc1ccc(/C=C/P)cc1

C5-C6-C7-C8 angle (degrees)	torsional energy (kcal/mol)
0	0.0
30	0.2
60	2.1
90	3.9
120	2.1
150	0.2
180	0.0
210	0.2
240	2.1
270	3.9
300	2.1
330	0.2

### CCc1ccc(C(F)(F)F)cc1

C1-C2-C3-C4 angle (degrees)	torsional energy (kcal/mol)
0	0.8
30	0.8
60	0.3
90	0.0
120	0.3
150	0.8
180	0.8
210	0.8
240	0.3
270	0.0
300	0.3
330	0.8

### c1coc(-c2ccc(-c3ccco3)o2)c1

C7-C8-C9-C10 angle (degrees)	torsional energy (kcal/mol)
0	1.6
30	1.9
60	3.0
90	4.2
120	3.2
150	0.9
180	0.0
210	0.9
240	3.2
270	4.2
300	3.0
330	1.9